**Enthalpies of homolysis, calculated (gas phase, 298.15 K, some bonds left out, ±0.02 eV)**

CC(=O)c1nsc(S(=O)(=O)Nc2nnc[nH]2)n1

bond: radicals formed | enthalpy of homolysis (eV)
- C-H: CC(=O)c1nsc(S(=O)(=O)Nc2nn[c][nH]2)n1 + [H] | 5.168
- C-N: CC(=O)c1nsc(S([NH])(=O)=O)n1 + [c]1nnc[nH]1 | 5.031
- C-C: C[C]=O + O=S(=O)(Nc1nnc[nH]1)c1n[c]ns1 | 4.252
- N-H: CC(=O)c1nsc(S(=O)(=O)NC2=NN=C[N]2)n1 + [H] | 4.238
- C-H: [CH2]C(=O)c1nsc(S(=O)(=O)Nc2nnc[nH]2)n1 + [H] | 4.182
- N-H: CC(=O)c1nsc(S(=O)(=O)[N]c2nnc[nH]2)n1 + [H] | 3.931
- C-C: [CH3] + O=[C]c1nsc(S(=O)(=O)Nc2nnc[nH]2)n1 | 3.918
- C-S: CC(=O)c1n[c]sn1 + O=[S](=O)Nc1nnc[nH]1 | 3.466
- N-S: CC(=O)c1nsc([S](=O)=O)n1 + [NH]c1nnc[nH]1 | 2.745

CC(=O)c1nsnc1Br

- C-C: C[C]=O + Brc1[c]nsn1 | 4.210
- C-H: [CH2]C(=O)c1nsnc1Br + [H] | 4.164
- C-C: [CH3] + O=[C]c1nsnc1Br | 3.818
- C-Br: CC(=O)c1[c]nsn1 + [Br] | 3.422

CC(=O)c1oc(COC(C[N+](=O)[O-])B(O)O)nc1C#N

- B-O: CC(=O)c1oc(COC([B]O)C[N+](=O)[O-])nc1C#N + [OH] | 6.466
- C-C: CC(=O)c1[c]nc(COC(C[N+](=O)[O-])B(O)O)o1 + [C]#N | 5.864
- O-H: CC(=O)c1oc(COC(C[N+](=O)[O-])B([O])O)nc1C#N + [H] | 4.906
- C-C: CC(=O)c1o[c]nc1C#N + [CH2]OC(C[N+](=O)[O-])B(O)O | 4.801
- C-C: C[C]=O + N#Cc1[c]oc(COC(C[N+](=O)[O-])B(O)O)n1 | 4.703
- C-H: [CH2]C(=O)c1oc(COC(C[N+](=O)[O-])B(O)O)nc1C#N + [H] | 4.170
- C-B: CC(=O)c1oc(CO[CH]C[N+](=O)[O-])nc1C#N + O[B]O | 4.130
- C-H: CC(=O)c1oc(COC([CH][N+](=O)[O-])B(O)O)nc1C#N + [H] | 4.117
- C-H: CC(=O)c1oc(CO[C](C[N+](=O)[O-])B(O)O)nc1C#N + [H] | 4.033
- C-C: [CH3] + N#Cc1nc(COC(C[N+](=O)[O-])B(O)O)oc1[C]=O | 3.925
- C-H: CC(=O)c1oc([CH]OC(C[N+](=O)[O-])B(O)O)nc1C#N + [H] | 3.619
- C-O: CC(=O)c1oc(C[O])nc1C#N + O=[N+]([O-])C[CH]B(O)O | 3.459
- C-C: CC(=O)c1oc(CO[CH]B(O)O)nc1C#N + [CH2][N+](=O)[O-] | 3.445
- C-O: [CH2]c1nc(C#N)c(C(C)=O)o1 + [O]C(C[N+](=O)[O-])B(O)O | 2.911

CC(=O)c1sncc1C

- C-H: CC(=O)c1sn[c]c1C + [H] | 4.825
- C-C: CC(=O)c1[c]cns1 + [CH3] | 4.650
- C-C: C[C]=O + Cc1[c]snc1 | 4.408
- C-H: [CH2]C(=O)c1sncc1C + [H] | 4.185
- C-H: [CH2]c1cnsc1C(C)=O + [H] | 3.859

CC(=O)c1snnc1Cl

- C-C: C[C]=O + Clc1[c]snn1 | 4.440
- C-H: [CH2]C(=O)c1snnc1Cl + [H] | 4.178
- C-Cl: CC(=O)c1[c]nns1 + [Cl] | 4.173
- C-C: [CH3] + O=[C]c1snnc1Cl | 3.782

CC(=O)n1c(C(C)O)nc(N)c1S

- C-N: CC(=O)n1c(S)[c]nc1C(C)O + [NH2] | 4.927
- O-H: CC(=O)n1c(C(C)[O])nc(N)c1S + [H] | 4.770
- C-C: CC(=O)n1[c]nc(N)c1S + C[CH]O | 4.605
- C-H: [CH2]C(O)c1nc(N)c(S)n1C(C)=O + [H] | 4.503
- C-H: [CH2]C(=O)n1c(C(C)O)nc(N)c1S + [H] | 4.211
- C-C: [CH3] + CC(O)c1nc(N)c(S)n1[C]=O | 3.829
- C-S: CC(=O)n1[c]c(N)nc1C(C)O + [SH] | 3.703
- N-H: CC(=O)n1c(C(C)O)nc([NH])c1S + [H] | 3.658
- C-O: C[CH]c1nc(N)c(S)n1C(C)=O + [OH] | 3.554
- C-H: C[C](O)c1nc(N)c(S)n1C(C)=O + [H] | 3.386
- C-C: CC(=O)n1c([CH]O)nc(N)c1S + [CH3] | 3.072
- S-H: CC(=O)n1c(C(C)O)nc(N)c1[S] + [H] | 2.771
- C-N: C[C]=O + CC(O)C1=NC(N)=C(S)[N]1 | 2.736